## Computed bond strengths of CCC1CCC(O)CC1 (isolated molecules, 298.15 K, from a machine-learned potential, ±0.02 eV)

{"bond": "C-C", "radicals_formed": "[CH2]C + OC1CC[CH]CC1", "bond_dissociation_enthalpy_ev": 3.811}
{"bond": "C-C", "radicals_formed": "[CH3] + [CH2]C1CCC(O)CC1", "bond_dissociation_enthalpy_ev": 3.867}
{"bond": "C-H", "radicals_formed": "CCC1CC[C](O)CC1 + [H]", "bond_dissociation_enthalpy_ev": 4.085}
{"bond": "C-O", "radicals_formed": "CCC1CC[CH]CC1 + [OH]", "bond_dissociation_enthalpy_ev": 4.165}
{"bond": "C-H", "radicals_formed": "CC[C]1CCC(O)CC1 + [H]", "bond_dissociation_enthalpy_ev": 4.229}
{"bond": "C-H", "radicals_formed": "C[CH]C1CCC(O)CC1 + [H]", "bond_dissociation_enthalpy_ev": 4.277}
{"bond": "C-H", "radicals_formed": "CCC1[CH]CC(O)CC1 + [H]", "bond_dissociation_enthalpy_ev": 4.296}
{"bond": "C-H", "radicals_formed": "CCC1C[CH]C(O)CC1 + [H]", "bond_dissociation_enthalpy_ev": 4.339}
{"bond": "C-H", "radicals_formed": "[CH2]CC1CCC(O)CC1 + [H]", "bond_dissociation_enthalpy_ev": 4.374}
{"bond": "O-H", "radicals_formed": "CCC1CCC([O])CC1 + [H]", "bond_dissociation_enthalpy_ev": 4.579}